## Calculated hydrogenation of the C=O bond with [H][H] by substituent (gas phase, 298.15 K, ±2 kJ/mol)

| substituent | molecule | product | reaction enthalpy (kJ/mol) |
| --- | --- | --- | --- |
| amino | NCCC(=O)CN | NCCC(O)CN | -66 |
| methylsulfonyl | CS(=O)(=O)CC(=O)CCN | CS(=O)(=O)CC(O)CCN | -75 |
| ethyl | CCCC(=O)CCN | CCCC(O)CCN | -63 |
| ethynyl | C#CCC(=O)CCN | C#CCC(O)CCN | -69 |
| methylthio | CSCC(=O)CCN | CSCC(O)CCN | -64 |
| methoxycarbonyl | COC(=O)CC(=O)CCN | COC(=O)CC(O)CCN | -74 |
| nitro | NCCC(=O)C[N+](=O)[O-] | NCCC(O)C[N+](=O)[O-] | -84 |
| cyclopropyl | NCCC(=O)CC1CC1 | NCCC(O)CC1CC1 | -64 |